## Geometry, calculated (isolated molecules, Å, at the energy minimum)

23
C7H12N2O2
C -1.8494 -1.2321 0.5848
N 0.7266 2.4513 0.3815
C 0.8076 1.4651 1.2403
H 0.0353 -2.1530 0.1361
N 1.1744 1.8202 2.5168
H 1.9857 0.7332 -1.1705
H -1.5706 -0.9146 1.5865
C -0.6261 -1.4031 -0.3079
H -0.4863 0.6991 -0.7400
H -1.6759 -2.7559 -1.6169
H 2.0294 -1.0254 -0.9364
C 0.1658 -0.1069 -0.3938
C 1.4104 -0.1861 -1.2521
C 1.3075 3.0960 2.3873
H 1.5851 3.8100 3.1433
H 1.1432 -0.3206 -2.2979
O 0.5582 0.2000 0.9707
O 1.0668 3.5693 1.1689
H -1.6255 -1.0971 -2.2037
H -2.5240 -0.4841 0.1627
H -0.1940 -2.1242 -2.3247
C -1.0459 -1.8714 -1.6969
H -2.3985 -2.1699 0.6616
SMILES: CC(C)[C@H](C)Oc1ncon1

25
C7H11N3O4
H 0.2391 1.0233 -0.7187
H 1.6555 0.7907 -2.8739
C 0.7452 0.1118 -0.3910
C 1.9936 0.4503 0.3943
H 2.0750 -0.8257 -3.4299
H 2.5229 -0.4605 0.6720
N -1.7938 -0.4948 2.1432
O -3.7264 -0.5746 4.1017
C -0.3426 -1.0922 -2.3028
O -3.6754 1.6075 4.1792
H 2.6555 1.0740 -0.2020
H 1.3715 -1.7458 -1.1897
H 2.9704 -0.1000 -2.1008
H -0.7618 -0.1683 -2.7067
N -0.8589 1.4355 1.3839
N -3.3209 0.5187 3.7607
O -0.1752 -0.6060 0.4856
C 0.9691 -0.8070 -1.5816
O -1.8246 1.7142 2.3729
H -1.0771 -1.5404 -1.6380
C -0.8985 0.1228 1.2989
H 1.7386 1.0045 1.2948
H -0.1760 -1.7733 -3.1361
C -2.2874 0.5332 2.7291
C 1.9823 -0.1979 -2.5451
SMILES: CC(C)[C@H](C)Oc1noc([N+](=O)[O-])n1

30
C11H14ClFOS2
C 1.4129 1.2369 0.6978
O -1.7022 1.2366 -1.5858
C 1.8541 2.6653 0.9975
H -0.2499 -4.0163 -2.1950
H -2.5617 -0.4850 -2.1706
H 1.9754 0.5560 1.3458
C -1.0758 -3.5670 -2.7363
H -1.4965 -4.2730 -3.4462
C -0.1390 -1.4559 1.4226
C -0.5087 -0.3715 0.6869
S -0.7328 -2.9687 0.8651
F 0.6252 -1.4422 2.5122
H -1.5030 1.1662 2.6343
H -0.3417 2.4857 2.5976
C -0.4615 1.4169 2.4357
C 1.7237 0.8985 -0.7570
H 1.7757 2.9096 2.0550
H 0.1584 0.8905 3.1609
C -1.5217 -2.1782 -0.4414
C -1.3220 -0.8110 -0.4160
C -1.9052 0.0472 -1.4683
C -0.0864 1.0447 0.9995
H 1.2427 3.3753 0.4365
Cl -0.4211 -2.1887 -3.6524
S -2.4064 -3.1335 -1.6065
H 2.8919 2.8111 0.6983
H 1.4678 -0.1324 -1.0023
H 1.1588 1.5506 -1.4255
H 2.7849 1.0373 -0.9631
H -0.6358 1.6948 0.3206
SMILES: CC(C)[C@H](C)c1c(F)sc(SCCl)c1C=O

39
C12H15N7O5
O -0.5479 -1.3503 -3.5939
H -1.1718 3.8663 -2.5160
C 0.8137 -1.5526 0.9400
C -2.7139 0.8902 -0.1351
C 1.3526 -1.8987 2.2717
H -1.9136 0.4104 -2.0383
C 1.2737 1.2433 2.2030
H 1.0441 2.8003 -2.2552
O -2.3135 -2.0914 -2.5542
C 0.1462 -0.3432 0.6042
C -1.6349 2.8963 -2.3409
H -3.3879 1.6599 -0.5037
H 0.7221 0.5408 3.8838
C -1.5133 0.7332 -1.0758
N 0.2657 -2.6259 -1.0274
N 1.9929 -4.1867 3.0280
N 3.1030 -4.9722 2.7793
H -2.6404 3.0709 -1.9621
O 3.3589 -3.1485 1.6585
N 3.9138 -4.4240 2.0125
N 0.8781 -2.6163 0.1282
O 0.8759 1.4195 3.5207
H -2.4167 1.1630 0.8778
H 1.2751 1.3590 -1.2691
H 1.5928 2.2215 1.8487
H -0.4005 1.5309 1.0005
N -1.1660 -1.6823 -2.5972
H 2.1070 0.5494 2.0990
H -0.6893 2.6540 -0.4561
H -1.7170 2.3848 -3.3011
N 0.1975 0.7947 1.3301
O 1.1003 -1.3273 3.3083
C 0.5986 1.8479 -1.9703
C -0.4658 -1.5508 -1.3097
H 0.5363 1.2235 -2.8633
C -0.6145 -0.3851 -0.5904
H -3.2701 -0.0439 -0.0752
C -0.7883 2.0687 -1.3776
C 2.2172 -3.1292 2.3183
SMILES: CC(C)[C@H](C)c1c([N+](=O)[O-])nnc(C(=O)c2nnno2)c1NCO

24
C9H14O
H 1.4994 -4.0485 -0.0578
H 1.7252 -1.5440 -1.1072
C 0.1801 0.4623 0.5366
O 0.3173 -3.1389 1.3723
H 0.2043 2.8702 -0.9852
C -0.0935 -1.8574 1.5890
H -1.2896 2.7238 -0.0567
C 1.5168 1.1899 0.6911
C 1.0887 -3.1069 0.2561
H 2.1637 0.9880 -0.1646
H 1.3831 2.2668 0.7678
H -2.5411 0.4391 -0.0566
C -0.5411 0.8261 -0.7740
H 0.0909 0.4820 -1.6004
H -0.4742 0.7630 1.3626
C -1.8876 0.1190 -0.8715
H 2.0320 0.8467 1.5869
H -1.3172 2.5560 -1.8102
H -0.7235 -1.7045 2.4462
C 0.3943 -1.0167 0.6442
H -2.3838 0.3621 -1.8109
C 1.1753 -1.8472 -0.2332
H -1.7809 -0.9625 -0.8100
C -0.7384 2.3317 -0.9145
SMILES: CC(C)[C@H](C)c1ccoc1

37
C11H22O2S2
S 1.9035 -1.2492 0.7472
H -1.2525 -1.1710 -2.4212
C 0.7779 -0.7857 -1.7647
H -1.3110 0.2107 -0.3968
H -0.0886 -1.9019 -0.1520
H 1.1113 1.5034 0.8675
C -0.4825 0.1558 0.3102
H -0.8622 0.5499 -2.3576
H -0.6220 2.6199 2.0000
H 2.2815 -2.3917 -1.8102
H 0.6725 -2.8734 -2.3015
H -3.0586 -0.4632 2.5607
O 1.6910 -0.7033 2.0593
H -0.9760 -1.2958 1.8337
H -0.6170 0.2685 2.4857
C -2.6269 0.0498 1.6970
H 2.9772 0.7308 -0.0138
H 3.4848 -0.7141 -0.9517
H -0.2085 -0.4552 -3.6461
C 0.4283 -0.9427 -0.2673
C -0.6778 2.6434 0.9116
H -4.1079 1.6125 1.7832
H -2.6733 1.9382 2.7459
C -1.1235 -0.2294 1.6584
C -0.4628 -0.4359 -2.5869
C 0.1776 1.5340 0.3020
H 0.4231 1.8015 -0.7290
C 1.3963 -2.0580 -2.3447
H -3.0936 -0.3832 0.8085
H 1.4887 0.0368 -1.8771
H 1.6588 -1.8968 -3.3898
O 2.2379 -2.6400 0.6143
S -2.4340 2.6062 0.4804
H -0.3042 3.6159 0.5938
H 4.0602 -0.4794 0.7204
C -3.0222 1.5156 1.8016
C 3.2345 -0.3233 0.0290
SMILES: CC(C)[C@H]([C@H]1CCCSCC1)S(C)(=O)=O